# Conformers, calculated (gas phase, atoms numbered as in the SMILES, hydrogens last, machine-learned potential, ±0.004 eV)

## CC(=O)N[C@@H]1CC[C@H](CN)[C@H](F)C1

{"conformer": "1", "shape": "C1-C2-N4-C5 178°; C2-N4-C5-C6 -80°; C7-C8-C9-N10 177°; C8-C9-N10-H26 67°; N4 on C5 axial; C9 on C8 equatorial; F12 on C11 axial", "energy_above_the_lowest_ev": 0.000}
{"conformer": "2", "shape": "C1-C2-N4-C5 179°; C2-N4-C5-C6 -79°; C7-C8-C9-N10 -53°; C8-C9-N10-H26 66°; N4 on C5 axial; C9 on C8 equatorial; F12 on C11 axial", "energy_above_the_lowest_ev": 0.034}
{"conformer": "3", "shape": "C1-C2-N4-C5 -178°; C2-N4-C5-C6 -154°; C7-C8-C9-N10 156°; C8-C9-N10-H26 64°; N4 on C5 equatorial; C9 on C8 axial; F12 on C11 equatorial", "energy_above_the_lowest_ev": 0.134}
{"conformer": "4", "shape": "C1-C2-N4-C5 -9°; C2-N4-C5-C6 -85°; C7-C8-C9-N10 65°; C8-C9-N10-H26 -169°; N4 on C5 axial; C9 on C8 equatorial; F12 on C11 axial", "energy_above_the_lowest_ev": 0.166}
{"conformer": "5", "shape": "C1-C2-N4-C5 178°; C2-N4-C5-C6 -102°; C7-C8-C9-N10 -178°; C8-C9-N10-H26 -163°", "energy_above_the_lowest_ev": 0.224}

## CC(=O)N[C@@H]1CC[C@@H](CN)C[C@H]1N(C)C

{"conformer": "1", "shape": "C1-C2-N4-C5 -169°; C2-N4-C5-C6 -75°; C7-C8-C9-N10 -174°; C8-C9-N10-H28 70°; C11-C12-N13-C14 57°; N4 on C5 equatorial; C9 on C8 equatorial; N13 on C12 equatorial", "energy_above_the_lowest_ev": 0.000}
{"conformer": "2", "shape": "C1-C2-N4-C5 -170°; C2-N4-C5-C6 -76°; C7-C8-C9-N10 -63°; C8-C9-N10-H28 61°; C11-C12-N13-C14 -70°; N4 on C5 equatorial; C9 on C8 equatorial; N13 on C12 equatorial", "energy_above_the_lowest_ev": 0.016}
{"conformer": "3", "shape": "C1-C2-N4-C5 -170°; C2-N4-C5-C6 -75°; C7-C8-C9-N10 -174°; C8-C9-N10-H28 56°; C11-C12-N13-C14 -69°; N4 on C5 equatorial; C9 on C8 equatorial; N13 on C12 equatorial", "energy_above_the_lowest_ev": 0.028}
{"conformer": "4", "shape": "C1-C2-N4-C5 -169°; C2-N4-C5-C6 -75°; C7-C8-C9-N10 63°; C8-C9-N10-H28 -59°; C11-C12-N13-C14 57°; N4 on C5 equatorial; C9 on C8 equatorial; N13 on C12 equatorial", "energy_above_the_lowest_ev": 0.047}
{"conformer": "5", "shape": "C1-C2-N4-C5 179°; C2-N4-C5-C6 -105°; C7-C8-C9-N10 -175°; C8-C9-N10-H28 171°; C11-C12-N13-C14 -149°; N4 on C5 equatorial; C9 on C8 equatorial; N13 on C12 equatorial", "energy_above_the_lowest_ev": 0.153}

## CC(=O)N[C@@H]1CC[C@H](CN)C[C@@H]1N(C)C

{"conformer": "1", "shape": "C1-C2-N4-C5 -169°; C2-N4-C5-C6 -77°; C7-C8-C9-N10 174°; C8-C9-N10-H28 173°; C11-C12-N13-C14 179°; N4 on C5 axial; C9 on C8 equatorial; N13 on C12 equatorial", "energy_above_the_lowest_ev": 0.000}
{"conformer": "2", "shape": "C1-C2-N4-C5 -171°; C2-N4-C5-C6 -74°; C7-C8-C9-N10 63°; C8-C9-N10-H28 -60°; C11-C12-N13-C14 177°; N4 on C5 axial; C9 on C8 equatorial; N13 on C12 equatorial", "energy_above_the_lowest_ev": 0.014}
{"conformer": "3", "shape": "C1-C2-N4-C5 -173°; C2-N4-C5-C6 -74°; C7-C8-C9-N10 176°; C8-C9-N10-H28 77°; C11-C12-N13-C14 178°; N4 on C5 axial; C9 on C8 equatorial; N13 on C12 equatorial", "energy_above_the_lowest_ev": 0.017}
{"conformer": "4", "shape": "C1-C2-N4-C5 14°; C2-N4-C5-C6 -146°; C7-C8-C9-N10 61°; C8-C9-N10-H28 168°; C11-C12-N13-C14 155°; N4 on C5 axial; C9 on C8 equatorial; N13 on C12 equatorial", "energy_above_the_lowest_ev": 0.249}
{"conformer": "5", "shape": "C1-C2-N4-C5 -174°; C2-N4-C5-C6 -71°; C7-C8-C9-N10 -179°; C8-C9-N10-H28 -69°; C11-C12-N13-C14 49°", "energy_above_the_lowest_ev": 0.253}

## CC(=O)N[C@@H]1CC[C@H](CO)C[C@@H]1N

{"conformer": "1", "shape": "C1-C2-N4-C5 -168°; C2-N4-C5-C6 -76°; C7-C8-C9-O10 -64°; C8-C9-O10-H26 177°; C11-C12-N13-H30 173°; N4 on C5 axial; C9 on C8 equatorial; N13 on C12 equatorial", "energy_above_the_lowest_ev": 0.000}
{"conformer": "2", "shape": "C1-C2-N4-C5 177°; C2-N4-C5-C6 -140°; C7-C8-C9-O10 59°; C8-C9-O10-H26 70°; C11-C12-N13-H30 -57°; N4 on C5 axial; C9 on C8 equatorial; N13 on C12 equatorial", "energy_above_the_lowest_ev": 0.023}
{"conformer": "3", "shape": "C1-C2-N4-C5 -173°; C2-N4-C5-C6 -146°; C7-C8-C9-O10 175°; C8-C9-O10-H26 69°; C11-C12-N13-H30 -167°; N4 on C5 axial; C9 on C8 equatorial; N13 on C12 equatorial", "energy_above_the_lowest_ev": 0.032}
{"conformer": "4", "shape": "C1-C2-N4-C5 -168°; C2-N4-C5-C6 -146°; C7-C8-C9-O10 -62°; C8-C9-O10-H26 78°; C11-C12-N13-H30 -171°; N4 on C5 axial; C9 on C8 equatorial; N13 on C12 equatorial", "energy_above_the_lowest_ev": 0.045}
{"conformer": "5", "shape": "C1-C2-N4-C5 176°; C2-N4-C5-C6 -79°; C7-C8-C9-O10 -57°; C8-C9-O10-H26 175°; C11-C12-N13-H30 73°; N4 on C5 equatorial; C9 on C8 axial; N13 on C12 axial; hydrogen bond N13-H···O10 2.00 Å", "energy_above_the_lowest_ev": 0.047}

## CC(=O)N[C@@H]1CC[C@H](CO)C[C@H]1N

{"conformer": "1", "shape": "C1-C2-N4-C5 173°; C2-N4-C5-C6 -136°; C7-C8-C9-O10 59°; C8-C9-O10-H26 64°; C11-C12-N13-H30 69°; N4 on C5 equatorial; C9 on C8 axial; N13 on C12 equatorial", "energy_above_the_lowest_ev": 0.000}
{"conformer": "2", "shape": "C1-C2-N4-C5 -177°; C2-N4-C5-C6 -155°; C7-C8-C9-O10 -62°; C8-C9-O10-H26 79°; C11-C12-N13-H30 -57°; N4 on C5 axial; C9 on C8 equatorial; N13 on C12 axial", "energy_above_the_lowest_ev": 0.012}
{"conformer": "3", "shape": "C1-C2-N4-C5 177°; C2-N4-C5-C6 -157°; C7-C8-C9-O10 59°; C8-C9-O10-H26 69°; C11-C12-N13-H30 -171°; N4 on C5 axial; C9 on C8 equatorial; N13 on C12 axial", "energy_above_the_lowest_ev": 0.037}
{"conformer": "4", "shape": "C1-C2-N4-C5 -177°; C2-N4-C5-C6 63°; C7-C8-C9-O10 176°; C8-C9-O10-H26 81°; C11-C12-N13-H30 -170°; N4 on C5 equatorial; C9 on C8 axial; N13 on C12 equatorial", "energy_above_the_lowest_ev": 0.053}
{"conformer": "5", "shape": "C1-C2-N4-C5 171°; C2-N4-C5-C6 67°; C7-C8-C9-O10 177°; C8-C9-O10-H26 -64°; C11-C12-N13-H30 -76°; N4 on C5 equatorial; C9 on C8 axial; N13 on C12 equatorial", "energy_above_the_lowest_ev": 0.076}

## CC(=O)N[C@@H]1CC[C@H](N(C)C)[C@@H](C(C)C)C1

{"conformer": "1", "shape": "C1-C2-N4-C5 15°; C2-N4-C5-C6 -155°; C7-C8-N9-C10 49°; C8-C12-C13-C14 63°; hydrogen bond N4-H···N9 2.14 Å", "energy_above_the_lowest_ev": 0.000}
{"conformer": "2", "shape": "C1-C2-N4-C5 -179°; C2-N4-C5-C6 -80°; C7-C8-N9-C10 -62°; C8-C12-C13-C14 56°", "energy_above_the_lowest_ev": 0.002}
{"conformer": "3", "shape": "C1-C2-N4-C5 177°; C2-N4-C5-C6 -81°; C7-C8-N9-C10 44°; C8-C12-C13-C14 89°; N4 on C5 equatorial; N9 on C8 axial; C13 on C12 axial", "energy_above_the_lowest_ev": 0.003}
{"conformer": "4", "shape": "C1-C2-N4-C5 176°; C2-N4-C5-C6 -80°; C7-C8-N9-C10 40°; C8-C12-C13-C14 -72°; N4 on C5 equatorial; N9 on C8 axial; C13 on C12 axial", "energy_above_the_lowest_ev": 0.005}
{"conformer": "5", "shape": "C1-C2-N4-C5 177°; C2-N4-C5-C6 -72°; C7-C8-N9-C10 -52°; C8-C12-C13-C14 76°", "energy_above_the_lowest_ev": 0.015}